Enthalpies of homolysis, computed (isolated molecules, 298.15 K, some bonds left out, ±0.5 kcal/mol)

**NC(=O)C(O)(O)C[N+](=O)[O-]**

{"bond": "C-N", "radicals_formed": "[CH2]C(O)(O)C(N)=O + O=[N+][O-]", "enthalpy_of_homolysis_kcal_per_mol": 61.4}
{"bond": "C-C", "radicals_formed": "NC(=O)[C](O)O + [CH2][N+](=O)[O-]", "enthalpy_of_homolysis_kcal_per_mol": 77.6}
{"bond": "C-C", "radicals_formed": "N[C]=O + O=[N+]([O-])C[C](O)O", "enthalpy_of_homolysis_kcal_per_mol": 83.7}
{"bond": "C-O", "radicals_formed": "NC(=O)[C](O)C[N+](=O)[O-] + [OH]", "enthalpy_of_homolysis_kcal_per_mol": 87.9}
{"bond": "C-H", "radicals_formed": "NC(=O)C(O)(O)[CH][N+](=O)[O-] + [H]", "enthalpy_of_homolysis_kcal_per_mol": 100.6}
{"bond": "C-N", "radicals_formed": "[NH2] + O=[C]C(O)(O)C[N+](=O)[O-]", "enthalpy_of_homolysis_kcal_per_mol": 103.2}
{"bond": "O-H", "radicals_formed": "NC(=O)C([O])(O)C[N+](=O)[O-] + [H]", "enthalpy_of_homolysis_kcal_per_mol": 108.5}
{"bond": "N-H", "radicals_formed": "[NH]C(=O)C(O)(O)C[N+](=O)[O-] + [H]", "enthalpy_of_homolysis_kcal_per_mol": 115.9}

**O=C(O)CC(=O)c1cccc(-c2ccccc2)c1**

{"bond": "C-C", "radicals_formed": "[CH2]C(=O)O + O=[C]c1cccc(-c2ccccc2)c1", "enthalpy_of_homolysis_kcal_per_mol": 78.8}
{"bond": "C-C", "radicals_formed": "O=[C]O + [CH2]C(=O)c1cccc(-c2ccccc2)c1", "enthalpy_of_homolysis_kcal_per_mol": 85.6}
{"bond": "C-H", "radicals_formed": "O=C(O)[CH]C(=O)c1cccc(-c2ccccc2)c1 + [H]", "enthalpy_of_homolysis_kcal_per_mol": 91.3}
{"bond": "C-C", "radicals_formed": "O=[C]CC(=O)O + [c]1cccc(-c2ccccc2)c1", "enthalpy_of_homolysis_kcal_per_mol": 99.6}
{"bond": "C-O", "radicals_formed": "O=[C]CC(=O)c1cccc(-c2ccccc2)c1 + [OH]", "enthalpy_of_homolysis_kcal_per_mol": 109.6}
{"bond": "O-H", "radicals_formed": "[O]C(=O)CC(=O)c1cccc(-c2ccccc2)c1 + [H]", "enthalpy_of_homolysis_kcal_per_mol": 110.2}
{"bond": "C-H", "radicals_formed": "O=C(O)CC(=O)c1[c]c(-c2ccccc2)ccc1 + [H]", "enthalpy_of_homolysis_kcal_per_mol": 111.9}
{"bond": "C-H", "radicals_formed": "O=C(O)CC(=O)c1[c]ccc(-c2ccccc2)c1 + [H]", "enthalpy_of_homolysis_kcal_per_mol": 112.4}
{"bond": "C-H", "radicals_formed": "O=C(O)CC(=O)c1cccc(-c2[c]cccc2)c1 + [H]", "enthalpy_of_homolysis_kcal_per_mol": 112.6}
{"bond": "C-H", "radicals_formed": "O=C(O)CC(=O)c1cc[c]c(-c2ccccc2)c1 + [H]", "enthalpy_of_homolysis_kcal_per_mol": 112.8}
{"bond": "C-H", "radicals_formed": "O=C(O)CC(=O)c1cccc(-c2c[c]ccc2)c1 + [H]", "enthalpy_of_homolysis_kcal_per_mol": 112.9}
{"bond": "C-H", "radicals_formed": "O=C(O)CC(=O)c1c[c]cc(-c2ccccc2)c1 + [H]", "enthalpy_of_homolysis_kcal_per_mol": 113.1}
{"bond": "C-H", "radicals_formed": "O=C(O)CC(=O)c1cccc(-c2cc[c]cc2)c1 + [H]", "enthalpy_of_homolysis_kcal_per_mol": 113.1}
{"bond": "C-C", "radicals_formed": "O=C(O)CC(=O)c1c[c]ccc1 + [c]1ccccc1", "enthalpy_of_homolysis_kcal_per_mol": 118.6}

**COCCC(C)O**

{"bond": "C-O", "radicals_formed": "[CH3] + CC(O)CC[O]", "enthalpy_of_homolysis_kcal_per_mol": 84.8}
{"bond": "C-C", "radicals_formed": "COCC[CH]O + [CH3]", "enthalpy_of_homolysis_kcal_per_mol": 85.9}
{"bond": "C-O", "radicals_formed": "C[O] + [CH2]CC(C)O", "enthalpy_of_homolysis_kcal_per_mol": 87.3}
{"bond": "C-C", "radicals_formed": "[CH2]COC + C[CH]O", "enthalpy_of_homolysis_kcal_per_mol": 89.1}
{"bond": "C-C", "radicals_formed": "[CH2]OC + [CH2]C(C)O", "enthalpy_of_homolysis_kcal_per_mol": 89.3}
{"bond": "C-H", "radicals_formed": "COCC[C](C)O + [H]", "enthalpy_of_homolysis_kcal_per_mol": 92.8}
{"bond": "C-H", "radicals_formed": "CO[CH]CC(C)O + [H]", "enthalpy_of_homolysis_kcal_per_mol": 95.5}
{"bond": "C-H", "radicals_formed": "[CH2]OCCC(C)O + [H]", "enthalpy_of_homolysis_kcal_per_mol": 97.0}
{"bond": "C-O", "radicals_formed": "C[CH]CCOC + [OH]", "enthalpy_of_homolysis_kcal_per_mol": 97.8}
{"bond": "C-H", "radicals_formed": "COC[CH]C(C)O + [H]", "enthalpy_of_homolysis_kcal_per_mol": 101.2}
{"bond": "C-H", "radicals_formed": "[CH2]C(O)CCOC + [H]", "enthalpy_of_homolysis_kcal_per_mol": 102.7}
{"bond": "O-H", "radicals_formed": "COCCC(C)[O] + [H]", "enthalpy_of_homolysis_kcal_per_mol": 107.1}

**C=NCC=O**

{"bond": "C-N", "radicals_formed": "C=[N] + [CH2]C=O", "enthalpy_of_homolysis_kcal_per_mol": 65.0}
{"bond": "C-C", "radicals_formed": "[CH2]N=C + [CH]=O", "enthalpy_of_homolysis_kcal_per_mol": 69.9}
{"bond": "C-H", "radicals_formed": "C=N[CH]C=O + [H]", "enthalpy_of_homolysis_kcal_per_mol": 80.6}
{"bond": "C-H", "radicals_formed": "C=NC[C]=O + [H]", "enthalpy_of_homolysis_kcal_per_mol": 90.1}
{"bond": "C-H", "radicals_formed": "[CH]=NCC=O + [H]", "enthalpy_of_homolysis_kcal_per_mol": 97.8}

**CC#CCOC=O**

{"bond": "C-O", "radicals_formed": "[CH2]C#CC + [O]C=O", "enthalpy_of_homolysis_kcal_per_mol": 77.3}
{"bond": "C-H", "radicals_formed": "CC#C[CH]OC=O + [H]", "enthalpy_of_homolysis_kcal_per_mol": 87.5}
{"bond": "C-H", "radicals_formed": "[CH2]C#CCOC=O + [H]", "enthalpy_of_homolysis_kcal_per_mol": 91.5}
{"bond": "C-H", "radicals_formed": "CC#CCO[C]=O + [H]", "enthalpy_of_homolysis_kcal_per_mol": 99.0}
{"bond": "C-O", "radicals_formed": "CC#CC[O] + [CH]=O", "enthalpy_of_homolysis_kcal_per_mol": 99.8}
{"bond": "C-C", "radicals_formed": "[C]#CC + [CH2]OC=O", "enthalpy_of_homolysis_kcal_per_mol": 121.1}
{"bond": "C-C", "radicals_formed": "[CH3] + [C]#CCOC=O", "enthalpy_of_homolysis_kcal_per_mol": 126.9}

**CC(=O)NN1CCC(C=O)CC1**

{"bond": "N-N", "radicals_formed": "CC([NH])=O + O=CC1CC[N]CC1", "enthalpy_of_homolysis_kcal_per_mol": 72.4}
{"bond": "C-N", "radicals_formed": "C[C]=O + [NH]N1CCC(C=O)CC1", "enthalpy_of_homolysis_kcal_per_mol": 76.2}
{"bond": "C-C", "radicals_formed": "CC(=O)NN1CC[CH]CC1 + [CH]=O", "enthalpy_of_homolysis_kcal_per_mol": 82.2}
{"bond": "N-H", "radicals_formed": "CC(=O)[N]N1CCC(C=O)CC1 + [H]", "enthalpy_of_homolysis_kcal_per_mol": 84.3}
{"bond": "C-C", "radicals_formed": "[CH3] + O=[C]NN1CCC(C=O)CC1", "enthalpy_of_homolysis_kcal_per_mol": 87.0}
{"bond": "C-H", "radicals_formed": "CC(=O)NN1CC[C](C=O)CC1 + [H]", "enthalpy_of_homolysis_kcal_per_mol": 87.5}
{"bond": "C-H", "radicals_formed": "CC(=O)NN1CCC([C]=O)CC1 + [H]", "enthalpy_of_homolysis_kcal_per_mol": 89.3}
{"bond": "C-H", "radicals_formed": "CC(=O)NN1[CH]CC(C=O)CC1 + [H]", "enthalpy_of_homolysis_kcal_per_mol": 94.7}
{"bond": "C-H", "radicals_formed": "[CH2]C(=O)NN1CCC(C=O)CC1 + [H]", "enthalpy_of_homolysis_kcal_per_mol": 98.1}
{"bond": "C-H", "radicals_formed": "CC(=O)NN1C[CH]C(C=O)CC1 + [H]", "enthalpy_of_homolysis_kcal_per_mol": 100.7}

**CC(=O)NCC(C)(C)N(Cc1cnc(N)nn1)C1CCCCC1**

{"bond": "C-N", "radicals_formed": "C[C](C)CNC(C)=O + Nc1ncc(C[N]C2CCCCC2)nn1", "enthalpy_of_homolysis_kcal_per_mol": 72.9}
{"bond": "C-N", "radicals_formed": "CC(=O)NCC(C)(C)[N]Cc1cnc(N)nn1 + [CH]1CCCCC1", "enthalpy_of_homolysis_kcal_per_mol": 73.5}
{"bond": "C-C", "radicals_formed": "[CH2]NC(C)=O + C[C](C)N(Cc1cnc(N)nn1)C1CCCCC1", "enthalpy_of_homolysis_kcal_per_mol": 73.6}
{"bond": "C-C", "radicals_formed": "C[C](CNC(C)=O)N(Cc1cnc(N)nn1)C1CCCCC1 + [CH3]", "enthalpy_of_homolysis_kcal_per_mol": 82.5}
{"bond": "C-H", "radicals_formed": "CC(=O)NCC(C)(C)N([CH]c1cnc(N)nn1)C1CCCCC1 + [H]", "enthalpy_of_homolysis_kcal_per_mol": 85.5}
{"bond": "C-C", "radicals_formed": "[CH3] + CC(C)(CN[C]=O)N(Cc1cnc(N)nn1)C1CCCCC1", "enthalpy_of_homolysis_kcal_per_mol": 88.2}
{"bond": "C-H", "radicals_formed": "CC(=O)N[CH]C(C)(C)N(Cc1cnc(N)nn1)C1CCCCC1 + [H]", "enthalpy_of_homolysis_kcal_per_mol": 91.0}
{"bond": "C-H", "radicals_formed": "CC(=O)NCC(C)(C)N(Cc1cnc(N)nn1)[C]1CCCCC1 + [H]", "enthalpy_of_homolysis_kcal_per_mol": 93.3}
{"bond": "C-C", "radicals_formed": "[CH2]N(C1CCCCC1)C(C)(C)CNC(C)=O + Nc1nc[c]nn1", "enthalpy_of_homolysis_kcal_per_mol": 93.3}
{"bond": "C-N", "radicals_formed": "CC([NH])=O + [CH2]C(C)(C)N(Cc1cnc(N)nn1)C1CCCCC1", "enthalpy_of_homolysis_kcal_per_mol": 97.3}
{"bond": "C-N", "radicals_formed": "C[C]=O + CC(C)(C[NH])N(Cc1cnc(N)nn1)C1CCCCC1", "enthalpy_of_homolysis_kcal_per_mol": 98.4}
{"bond": "C-H", "radicals_formed": "[CH2]C(=O)NCC(C)(C)N(Cc1cnc(N)nn1)C1CCCCC1 + [H]", "enthalpy_of_homolysis_kcal_per_mol": 98.8}
{"bond": "C-H", "radicals_formed": "CC(=O)NCC(C)(C)N(Cc1cnc(N)nn1)C1[CH]CCCC1 + [H]", "enthalpy_of_homolysis_kcal_per_mol": 98.8}
{"bond": "C-H", "radicals_formed": "CC(=O)NCC(C)(C)N(Cc1cnc(N)nn1)C1C[CH]CCC1 + [H]", "enthalpy_of_homolysis_kcal_per_mol": 98.8}
{"bond": "C-H", "radicals_formed": "CC(=O)NCC(C)(C)N(Cc1cnc(N)nn1)C1CC[CH]CC1 + [H]", "enthalpy_of_homolysis_kcal_per_mol": 99.2}
{"bond": "C-H", "radicals_formed": "[CH2]C(C)(CNC(C)=O)N(Cc1cnc(N)nn1)C1CCCCC1 + [H]", "enthalpy_of_homolysis_kcal_per_mol": 101.5}
{"bond": "C-H", "radicals_formed": "CC(=O)NCC(C)(C)N(Cc1[c]nc(N)nn1)C1CCCCC1 + [H]", "enthalpy_of_homolysis_kcal_per_mol": 104.2}
{"bond": "N-H", "radicals_formed": "CC(=O)NCC(C)(C)N(Cc1cnc([NH])nn1)C1CCCCC1 + [H]", "enthalpy_of_homolysis_kcal_per_mol": 104.4}
{"bond": "N-H", "radicals_formed": "CC(=O)[N]CC(C)(C)N(Cc1cnc(N)nn1)C1CCCCC1 + [H]", "enthalpy_of_homolysis_kcal_per_mol": 108.4}
{"bond": "C-N", "radicals_formed": "CC(=O)NCC(C)(C)N(Cc1cn[c]nn1)C1CCCCC1 + [NH2]", "enthalpy_of_homolysis_kcal_per_mol": 113.2}

**FC1CNCCO1**

{"bond": "C-H", "radicals_formed": "FC1[CH]NCCO1 + [H]", "enthalpy_of_homolysis_kcal_per_mol": 92.6}
{"bond": "C-H", "radicals_formed": "FC1CN[CH]CO1 + [H]", "enthalpy_of_homolysis_kcal_per_mol": 93.0}
{"bond": "N-H", "radicals_formed": "FC1C[N]CCO1 + [H]", "enthalpy_of_homolysis_kcal_per_mol": 93.9}
{"bond": "C-H", "radicals_formed": "FC1CNC[CH]O1 + [H]", "enthalpy_of_homolysis_kcal_per_mol": 95.6}
{"bond": "C-H", "radicals_formed": "F[C]1CNCCO1 + [H]", "enthalpy_of_homolysis_kcal_per_mol": 97.3}
{"bond": "C-F", "radicals_formed": "[F] + [CH]1CNCCO1", "enthalpy_of_homolysis_kcal_per_mol": 116.7}